# Calculated electron affinities of radicals (gas phase, 298.15 K, ±0.5 kcal/mol)

radical	anion	electron affinity (kcal/mol)
CN=C([CH]C(=O)O)CO	CN=C([CH-]C(=O)O)CO	65.4
CN=C(CO)CC([O])=O	CN=C(CO)CC(=O)[O-]	94.2